**Electron affinities of radicals (computed, isolated molecules, 298.15 K, ±2 kJ/mol)**

| radical | anion | electron affinity (kJ/mol) |
| --- | --- | --- |
| CCC(=O)[CH]N(C)C | CCC(=O)[CH-]N(C)C | 115 |
| CCC(=O)[CH]C=[N+]=[N-] | CCC(=O)[CH-]C=[N+]=[N-] | 155 |
| C[CH]C(=O)CC(C)C | C[CH-]C(=O)CC(C)C | 164 |
| CCC(=O)[CH]C(C)C | CCC(=O)[CH-]C(C)C | 170 |
| CCC(=O)C[CH]C(C)=O | CCC(=O)C[CH-]C(C)=O | 177 |
| C[CH]C(=O)CCc1ccccc1 | C[CH-]C(=O)CCc1ccccc1 | 178 |
| C[CH]C(=O)CC(=O)OC | C[CH-]C(=O)CC(=O)OC | 183 |
| C[CH]C(=O)CCC(C)=O | C[CH-]C(=O)CCC(C)=O | 185 |
| C[CH]C(=O)CC=[N+]=[N-] | C[CH-]C(=O)CC=[N+]=[N-] | 191 |
| CCC(=O)[CH]Cc1ccccc1 | CCC(=O)[CH-]Cc1ccccc1 | 192 |
| C[CH]C(=O)CC=O | C[CH-]C(=O)CC=O | 201 |
| [CH2]C(=O)CCC(=O)CC | [CH2-]C(=O)CCC(=O)CC | 204 |
| CCC(=O)[CH]CC(C)=O | CCC(=O)[CH-]CC(C)=O | 215 |
| C[CH]C(=O)COS(C)(=O)=O | C[CH-]C(=O)COS(C)(=O)=O | 239 |
| CCC(=O)[CH]OS(C)(=O)=O | CCC(=O)[CH-]OS(C)(=O)=O | 252 |
| [CH2]S(=O)(=O)OCC(=O)CC | [CH2-]S(=O)(=O)OCC(=O)CC | 262 |
| CCC(=O)[CH]C(=O)OC | CCC(=O)[CH-]C(=O)OC | 266 |
| CCC(=O)[CH]C=O | CCC(=O)[CH-]C=O | 274 |